Computed deprotonation enthalpies of CSCCCOC(C)=O (isolated molecules, 298.15 K, machine-learned potential, ±2 kJ/mol)

ion formed,atom,deprotonation enthalpy (kJ/mol)
[CH2-]C(=O)OCCCSC,C,1537